# Conformers (computed, gas phase, atoms numbered as in the SMILES, hydrogens last, ±0.4 kJ/mol)

## C=C[C@@H](CCl)O/C=C/c1ccc(F)cc1

conformer: shape, ΔE (kJ/mol)
1: C1-C2-C3-C4 105°; C2-C3-C4-Cl5 -175°; C2-C3-O6-C7 80°; C3-O6-C7-C8 -5°; C7-C8-C9-C10 151°, 0.00
2: C1-C2-C3-C4 -123°; C2-C3-C4-Cl5 -73°; C2-C3-O6-C7 158°; C3-O6-C7-C8 1°; C7-C8-C9-C10 -156°, 0.28
3: C1-C2-C3-C4 106°; C2-C3-C4-Cl5 -69°; C2-C3-O6-C7 73°; C3-O6-C7-C8 2°; C7-C8-C9-C10 -157°, 0.91
4: C1-C2-C3-C4 -115°; C2-C3-C4-Cl5 -64°; C2-C3-O6-C7 79°; C3-O6-C7-C8 180°; C7-C8-C9-C10 156°, 1.77
5: C1-C2-C3-C4 14°; C2-C3-C4-Cl5 -83°; C2-C3-O6-C7 156°; C3-O6-C7-C8 2°; C7-C8-C9-C10 27°, 4.10

## C=C[C@@H](CCl)O/C=C\c1ccc(OC)cc1

1: C1-C2-C3-C4 117°; C2-C3-C4-Cl5 -67°; C2-C3-O6-C7 69°; C3-O6-C7-C8 170°; C7-C8-C9-C10 5°, 0.00
2: C1-C2-C3-C4 116°; C2-C3-C4-Cl5 59°; C2-C3-O6-C7 69°; C3-O6-C7-C8 -176°; C7-C8-C9-C10 7°, 0.04
3: C1-C2-C3-C4 116°; C2-C3-C4-Cl5 59°; C2-C3-O6-C7 68°; C3-O6-C7-C8 -174°; C7-C8-C9-C10 4°, 0.48
4: C1-C2-C3-C4 116°; C2-C3-C4-Cl5 59°; C2-C3-O6-C7 70°; C3-O6-C7-C8 -163°; C7-C8-C9-C10 180°, 0.74
5: C1-C2-C3-C4 -127°; C2-C3-C4-Cl5 61°; C2-C3-O6-C7 162°; C3-O6-C7-C8 158°; C7-C8-C9-C10 174°, 2.92